**Bond dissociation enthalpies, calculated (isolated molecules, 298.15 K, ±0.6 kcal/mol)**

**CN(C)CCc1cccc(C#N)c1**

| bond | radicals formed | bond dissociation enthalpy (kcal/mol) |
| --- | --- | --- |
| C-N | [CH3] (methyl radical) + C[N]CCc1cccc(C#N)c1 | 77.6 |
| C-N | C[N]C + [CH2]Cc1cccc(C#N)c1 | 79.8 |
| C-C | [CH2]N(C)C + [CH2]c1cccc(C#N)c1 | 69.6 |
| C-C | [CH2]CN(C)C + N#Cc1c[c]ccc1 | 103.6 |
| C-C | CN(C)CCc1c[c]ccc1 + [C]#N | 134.0 |
| C-H | [CH2]N(C)CCc1cccc(C#N)c1 + [H] (hydrogen atom) | 92.2 |
| C-H | CN(C)[CH]Cc1cccc(C#N)c1 + [H] (hydrogen atom) | 91.5 |
| C-H | CN(C)C[CH]c1cccc(C#N)c1 + [H] (hydrogen atom) | 87.9 |
| C-H | CN(C)CCc1[c]ccc(C#N)c1 + [H] (hydrogen atom) | 112.8 |
| C-H | CN(C)CCc1c[c]cc(C#N)c1 + [H] (hydrogen atom) | 113.2 |
| C-H | CN(C)CCc1cc[c]c(C#N)c1 + [H] (hydrogen atom) | 114.6 |
| C-H | CN(C)CCc1[c]c(C#N)ccc1 + [H] (hydrogen atom) | 113.6 |

**CN(C)CCc1cccc(C(=O)O)c1**

| bond | radicals formed | bond dissociation enthalpy (kcal/mol) |
| --- | --- | --- |
| C-N | [CH3] (methyl radical) + C[N]CCc1cccc(C(=O)O)c1 | 77.6 |
| C-N | C[N]C + [CH2]Cc1cccc(C(=O)O)c1 | 79.7 |
| C-C | [CH2]N(C)C + [CH2]c1cccc(C(=O)O)c1 | 69.4 |
| C-C | [CH2]CN(C)C + O=C(O)c1c[c]ccc1 | 103.0 |
| C-C | CN(C)CCc1c[c]ccc1 + O=[C]O | 106.9 |
| C-O | CN(C)CCc1cccc([C]=O)c1 + [OH] (hydroxyl radical) | 109.5 |
| C-H | [CH2]N(C)CCc1cccc(C(=O)O)c1 + [H] (hydrogen atom) | 91.9 |
| C-H | CN(C)[CH]Cc1cccc(C(=O)O)c1 + [H] (hydrogen atom) | 91.7 |
| C-H | CN(C)C[CH]c1cccc(C(=O)O)c1 + [H] (hydrogen atom) | 88.1 |
| C-H | CN(C)CCc1[c]ccc(C(=O)O)c1 + [H] (hydrogen atom) | 112.8 |
| C-H | CN(C)CCc1c[c]cc(C(=O)O)c1 + [H] (hydrogen atom) | 112.9 |
| C-H | CN(C)CCc1cc[c]c(C(=O)O)c1 + [H] (hydrogen atom) | 114.1 |
| O-H | CN(C)CCc1cccc(C([O])=O)c1 + [H] (hydrogen atom) | 109.3 |
| C-H | CN(C)CCc1[c]c(C(=O)O)ccc1 + [H] (hydrogen atom) | 113.7 |

**CN(C)CCc1cccc(C(C)(C)C)c1**

| bond | radicals formed | bond dissociation enthalpy (kcal/mol) |
| --- | --- | --- |
| C-N | [CH3] (methyl radical) + C[N]CCc1cccc(C(C)(C)C)c1 | 77.6 |
| C-N | C[N]C + [CH2]Cc1cccc(C(C)(C)C)c1 | 79.6 |
| C-C | [CH2]N(C)C + [CH2]c1cccc(C(C)(C)C)c1 | 68.9 |
| C-C | [CH2]CN(C)C + CC(C)(C)c1c[c]ccc1 | 102.2 |
| C-C | CN(C)CCc1c[c]ccc1 + C[C](C)C (tert-butyl radical) | 98.1 |
| C-C | C[C](C)c1cccc(CCN(C)C)c1 + [CH3] (methyl radical) | 76.0 |
| C-H | [CH2]N(C)CCc1cccc(C(C)(C)C)c1 + [H] (hydrogen atom) | 91.5 |
| C-H | CN(C)[CH]Cc1cccc(C(C)(C)C)c1 + [H] (hydrogen atom) | 92.0 |
| C-H | CN(C)C[CH]c1cccc(C(C)(C)C)c1 + [H] (hydrogen atom) | 87.7 |
| C-H | CN(C)CCc1[c]ccc(C(C)(C)C)c1 + [H] (hydrogen atom) | 112.8 |
| C-H | CN(C)CCc1c[c]cc(C(C)(C)C)c1 + [H] (hydrogen atom) | 112.2 |
| C-H | CN(C)CCc1cc[c]c(C(C)(C)C)c1 + [H] (hydrogen atom) | 111.6 |
| C-H | [CH2]C(C)(C)c1cccc(CCN(C)C)c1 + [H] (hydrogen atom) | 102.3 |
| C-H | CN(C)CCc1[c]c(C(C)(C)C)ccc1 + [H] (hydrogen atom) | 111.2 |

**CN(C)CCc1cccc(C(F)(F)F)c1**

| bond | radicals formed | bond dissociation enthalpy (kcal/mol) |
| --- | --- | --- |
| C-N | [CH3] (methyl radical) + C[N]CCc1cccc(C(F)(F)F)c1 | 77.6 |
| C-N | C[N]C + [CH2]Cc1cccc(C(F)(F)F)c1 | 79.7 |
| C-C | [CH2]N(C)C + [CH2]c1cccc(C(F)(F)F)c1 | 69.3 |
| C-C | [CH2]CN(C)C + FC(F)(F)c1c[c]ccc1 | 103.3 |
| C-C | CN(C)CCc1c[c]ccc1 + F[C](F)F | 110.6 |
| C-F | CN(C)CCc1cccc([C](F)F)c1 + [F] (fluorine atom) | 119.5 |
| C-H | [CH2]N(C)CCc1cccc(C(F)(F)F)c1 + [H] (hydrogen atom) | 91.9 |
| C-H | CN(C)[CH]Cc1cccc(C(F)(F)F)c1 + [H] (hydrogen atom) | 91.5 |
| C-H | CN(C)C[CH]c1cccc(C(F)(F)F)c1 + [H] (hydrogen atom) | 87.8 |
| C-H | CN(C)CCc1[c]ccc(C(F)(F)F)c1 + [H] (hydrogen atom) | 112.8 |
| C-H | CN(C)CCc1c[c]cc(C(F)(F)F)c1 + [H] (hydrogen atom) | 113.2 |
| C-H | CN(C)CCc1cc[c]c(C(F)(F)F)c1 + [H] (hydrogen atom) | 114.3 |
| C-H | CN(C)CCc1[c]c(C(F)(F)F)ccc1 + [H] (hydrogen atom) | 113.9 |

**CN(C)CCc1cccc(C(N)=O)c1**

| bond | radicals formed | bond dissociation enthalpy (kcal/mol) |
| --- | --- | --- |
| C-N | [CH3] (methyl radical) + C[N]CCc1cccc(C(N)=O)c1 | 77.4 |
| C-N | C[N]C + [CH2]Cc1cccc(C(N)=O)c1 | 80.0 |
| C-C | [CH2]N(C)C + [CH2]c1cccc(C(N)=O)c1 | 69.6 |
| C-C | [CH2]CN(C)C + NC(=O)c1c[c]ccc1 | 103.2 |
| C-C | CN(C)CCc1c[c]ccc1 + N[C]=O | 100.8 |
| C-N | CN(C)CCc1cccc([C]=O)c1 + [NH2] (amino radical) | 98.2 |
| C-H | [CH2]N(C)CCc1cccc(C(N)=O)c1 + [H] (hydrogen atom) | 92.3 |
| C-H | CN(C)[CH]Cc1cccc(C(N)=O)c1 + [H] (hydrogen atom) | 91.5 |
| C-H | CN(C)C[CH]c1cccc(C(N)=O)c1 + [H] (hydrogen atom) | 88.0 |
| C-H | CN(C)CCc1[c]ccc(C(N)=O)c1 + [H] (hydrogen atom) | 112.6 |
| C-H | CN(C)CCc1c[c]cc(C(N)=O)c1 + [H] (hydrogen atom) | 112.6 |
| C-H | CN(C)CCc1cc[c]c(C(N)=O)c1 + [H] (hydrogen atom) | 111.3 |
| N-H | CN(C)CCc1cccc(C([NH])=O)c1 + [H] (hydrogen atom) | 110.6 |
| C-H | CN(C)CCc1[c]c(C(N)=O)ccc1 + [H] (hydrogen atom) | 109.6 |

**CN(C)CCc1cccc(C=O)c1**

| bond | radicals formed | bond dissociation enthalpy (kcal/mol) |
| --- | --- | --- |
| C-N | [CH3] (methyl radical) + C[N]CCc1cccc(C=O)c1 | 77.5 |
| C-N | C[N]C + [CH2]Cc1cccc(C=O)c1 | 79.8 |
| C-C | [CH2]N(C)C + [CH2]c1cccc(C=O)c1 | 69.3 |
| C-C | [CH2]CN(C)C + O=Cc1c[c]ccc1 | 102.9 |
| C-C | CN(C)CCc1c[c]ccc1 + [CH]=O (formyl radical) | 99.1 |
| C-H | [CH2]N(C)CCc1cccc(C=O)c1 + [H] (hydrogen atom) | 92.5 |
| C-H | CN(C)[CH]Cc1cccc(C=O)c1 + [H] (hydrogen atom) | 91.7 |
| C-H | CN(C)C[CH]c1cccc(C=O)c1 + [H] (hydrogen atom) | 87.7 |
| C-H | CN(C)CCc1[c]ccc(C=O)c1 + [H] (hydrogen atom) | 112.6 |
| C-H | CN(C)CCc1c[c]cc(C=O)c1 + [H] (hydrogen atom) | 112.9 |
| C-H | CN(C)CCc1cc[c]c(C=O)c1 + [H] (hydrogen atom) | 113.5 |
| C-H | CN(C)CCc1cccc([C]=O)c1 + [H] (hydrogen atom) | 90.9 |
| C-H | CN(C)CCc1[c]c(C=O)ccc1 + [H] (hydrogen atom) | 113.3 |

**CN(C)CCc1cccc(Cc2ccccc2)c1**

| bond | radicals formed | bond dissociation enthalpy (kcal/mol) |
| --- | --- | --- |
| C-N | [CH3] (methyl radical) + C[N]CCc1cccc(Cc2ccccc2)c1 | 78.3 |
| C-N | C[N]C + [CH2]Cc1cccc(Cc2ccccc2)c1 | 80.2 |
| C-C | [CH2]N(C)C + [CH2]c1cccc(Cc2ccccc2)c1 | 69.5 |
| C-C | [CH2]CN(C)C + [c]1cccc(Cc2ccccc2)c1 | 103.0 |
| C-C | CN(C)CCc1c[c]ccc1 + [CH2]c1ccccc1 (benzyl radical) | 91.1 |
| C-C | [CH2]c1cccc(CCN(C)C)c1 + [c]1ccccc1 (phenyl radical) | 91.1 |
| C-H | [CH2]N(C)CCc1cccc(Cc2ccccc2)c1 + [H] (hydrogen atom) | 91.5 |
| C-H | CN(C)[CH]Cc1cccc(Cc2ccccc2)c1 + [H] (hydrogen atom) | 91.9 |
| C-H | CN(C)C[CH]c1cccc(Cc2ccccc2)c1 + [H] (hydrogen atom) | 88.1 |
| C-H | CN(C)CCc1[c]ccc(Cc2ccccc2)c1 + [H] (hydrogen atom) | 112.6 |
| C-H | CN(C)CCc1c[c]cc(Cc2ccccc2)c1 + [H] (hydrogen atom) | 112.3 |
| C-H | CN(C)CCc1cc[c]c(Cc2ccccc2)c1 + [H] (hydrogen atom) | 112.6 |
| C-H | CN(C)CCc1cccc([CH]c2ccccc2)c1 + [H] (hydrogen atom) | 82.4 |
| C-H | CN(C)CCc1cccc(Cc2[c]cccc2)c1 + [H] (hydrogen atom) | 113.2 |
| C-H | CN(C)CCc1cccc(Cc2c[c]ccc2)c1 + [H] (hydrogen atom) | 112.3 |
| C-H | CN(C)CCc1cccc(Cc2cc[c]cc2)c1 + [H] (hydrogen atom) | 112.8 |
| C-H | CN(C)CCc1[c]c(Cc2ccccc2)ccc1 + [H] (hydrogen atom) | 112.0 |

**CN(C)CCc1cccc(N)c1**

| bond | radicals formed | bond dissociation enthalpy (kcal/mol) |
| --- | --- | --- |
| C-N | [CH3] (methyl radical) + C[N]CCc1cccc(N)c1 | 77.8 |
| C-N | C[N]C + [CH2]Cc1cccc(N)c1 | 79.6 |
| C-C | [CH2]N(C)C + [CH2]c1cccc(N)c1 | 69.0 |
| C-C | [CH2]CN(C)C + Nc1c[c]ccc1 | 102.2 |
| C-N | CN(C)CCc1c[c]ccc1 + [NH2] (amino radical) | 103.9 |
| C-H | [CH2]N(C)CCc1cccc(N)c1 + [H] (hydrogen atom) | 91.9 |
| C-H | CN(C)[CH]Cc1cccc(N)c1 + [H] (hydrogen atom) | 92.2 |
| C-H | CN(C)C[CH]c1cccc(N)c1 + [H] (hydrogen atom) | 88.3 |
| C-H | CN(C)CCc1[c]ccc(N)c1 + [H] (hydrogen atom) | 113.6 |
| C-H | CN(C)CCc1c[c]cc(N)c1 + [H] (hydrogen atom) | 112.4 |
| C-H | CN(C)CCc1cc[c]c(N)c1 + [H] (hydrogen atom) | 113.4 |
| N-H | CN(C)CCc1cccc([NH])c1 + [H] (hydrogen atom) | 90.8 |
| C-H | CN(C)CCc1[c]c(N)ccc1 + [H] (hydrogen atom) | 113.1 |